**Conformers, computed (gas phase, atoms numbered as in the SMILES, hydrogens last, ±0.1 kcal/mol)**

**CC(C)(C)C/N=C\CCO**

conformer,shape,relative energy (kcal/mol)
1,C1-C2-C5-N6 -60°; C2-C5-N6-C7 -147°; N6-C7-C8-C9 101°; C7-C8-C9-O10 -65°; C8-C9-O10-H27 62°,0.00
2,C1-C2-C5-N6 60°; C2-C5-N6-C7 -179°; N6-C7-C8-C9 179°; C7-C8-C9-O10 -65°; C8-C9-O10-H27 175°,0.88
3,C1-C2-C5-N6 60°; C2-C5-N6-C7 178°; N6-C7-C8-C9 -109°; C7-C8-C9-O10 67°; C8-C9-O10-H27 -173°,1.19
4,C1-C2-C5-N6 59°; C2-C5-N6-C7 118°; N6-C7-C8-C9 -159°; C7-C8-C9-O10 65°; C8-C9-O10-H27 -177°,1.45
5,C1-C2-C5-N6 -60°; C2-C5-N6-C7 173°; N6-C7-C8-C9 -101°; C7-C8-C9-O10 -176°; C8-C9-O10-H27 180°,1.49

**CC(C)(C)C/N=C\Cl**

conformer,shape,relative energy (kcal/mol)
1,C1-C2-C5-N6 180°; C2-C5-N6-C7 180°,0.00
2,C1-C2-C5-N6 179°; C2-C5-N6-C7 115°,0.18
3,C1-C2-C5-N6 62°; C2-C5-N6-C7 -129°,0.19

**CC(C)(C)C/N=C\c1ccc([N+](=O)[O-])cc1**

conformer,shape,relative energy (kcal/mol)
1,C1-C2-C5-N6 60°; C2-C5-N6-C7 145°; N6-C7-C8-C9 -141°; C10-C11-N12-O13 -2°,0.00
2,C1-C2-C5-N6 179°; C2-C5-N6-C7 -142°; N6-C7-C8-C9 139°; C10-C11-N12-O13 2°,0.01
3,C1-C2-C5-N6 178°; C2-C5-N6-C7 -149°; N6-C7-C8-C9 -40°; C10-C11-N12-O13 -179°,0.01

**CC(C)/C=N/CCCl**

conformer,shape,relative energy (kcal/mol)
1,C1-C2-C4-N5 -122°; C4-N5-C6-C7 -114°; N5-C6-C7-Cl8 69°,0.00
2,C1-C2-C4-N5 120°; C4-N5-C6-C7 179°; N5-C6-C7-Cl8 180°,2.21

**CC(C)/C=N\CCCl**

conformer,shape,relative energy (kcal/mol)
1,C1-C2-C4-N5 130°; C4-N5-C6-C7 -109°; N5-C6-C7-Cl8 71°,0.00
2,C1-C2-C4-N5 136°; C4-N5-C6-C7 -109°; N5-C6-C7-Cl8 70°,0.04
3,C1-C2-C4-N5 103°; C4-N5-C6-C7 -175°; N5-C6-C7-Cl8 -180°,0.49
4,C1-C2-C4-N5 -120°; C4-N5-C6-C7 180°; N5-C6-C7-Cl8 180°,0.50
5,C1-C2-C4-N5 137°; C4-N5-C6-C7 -94°; N5-C6-C7-Cl8 -175°,1.09

**CC(C)/C=N/CCO**

conformer,shape,relative energy (kcal/mol)
1,C1-C2-C4-N5 1°; C4-N5-C6-C7 -132°; N5-C6-C7-O8 -57°; C6-C7-O8-H21 45°; hydrogen bond O8-H···N5 2.27 Å,0.00
2,C1-C2-C4-N5 4°; C4-N5-C6-C7 131°; N5-C6-C7-O8 58°; C6-C7-O8-H21 -45°; hydrogen bond O8-H···N5 2.28 Å,0.02
3,C1-C2-C4-N5 120°; C4-N5-C6-C7 131°; N5-C6-C7-O8 58°; C6-C7-O8-H21 -46°; hydrogen bond O8-H···N5 2.30 Å,0.11
4,C1-C2-C4-N5 -124°; C4-N5-C6-C7 108°; N5-C6-C7-O8 -70°; C6-C7-O8-H21 168°,2.03